**Conformers of C=Cc1cc(-c2ccco2)[nH]n1, calculated (gas phase, atoms numbered as in the SMILES, hydrogens last, ±0.1 kcal/mol)**

conformer: shape | energy above the lowest (kcal/mol)
1: C1-C2-C3-C4 0°; C4-C5-C6-C7 0° | 0.00
2: C1-C2-C3-C4 180°; C4-C5-C6-C7 0° | 0.88
3: C1-C2-C3-C4 0°; C4-C5-C6-C7 -180° | 1.12
4: C1-C2-C3-C4 -180°; C4-C5-C6-C7 180° | 2.07